# Bond dissociation enthalpies of CCC#CC[N+](=O)[O-], computed (gas phase, 298.15 K, ±1.9 kJ/mol)

bond: radicals formed | bond dissociation enthalpy (kJ/mol)
C-C: [CH3] (methyl radical) + [CH2]C#CC[N+](=O)[O-] | 333
C-C: [CH2]C (ethyl radical) + [C]#CC[N+](=O)[O-] | 530
C-C: [C]#CCC + [CH2][N+](=O)[O-] | 504
C-H: [CH2]CC#CC[N+](=O)[O-] + [H] (hydrogen atom) | 429
C-H: C[CH]C#CC[N+](=O)[O-] + [H] (hydrogen atom) | 371
C-H: CCC#C[CH][N+](=O)[O-] + [H] (hydrogen atom) | 359
C-N: [CH2]C#CCC + O=[N+][O-] | 191